## Deprotonation enthalpies (computed, isolated molecules, 298.15 K, ±0.02 eV)

### Cc1ccnc(S)c1

ion formed: atom | deprotonation enthalpy (eV)
Cc1ccnc([S-])c1: S | 14.780

### Fc1cc(S)ccn1

Fc1cc([S-])ccn1: S | 14.186

### N#Cc1cc(N)ccn1

N#Cc1cc([NH-])ccn1: N | 14.924

### N#Cc1cc(O)ccn1

N#Cc1cc([O-])ccn1: O | 14.117

### N#Cc1cc(S)ccn1

N#Cc1cc([S-])ccn1: S | 13.885

### NCc1cc(F)ccn1

[NH-]Cc1cc(F)ccn1: N | 16.697

### NCc1cc(N)ccn1

[NH-]c1ccnc(CN)c1: N | 15.383
[NH-]Cc1cc(N)ccn1: N | 16.974

### NCc1cc(S)ccn1

NCc1cc([S-])ccn1: S | 14.306
[NH-]Cc1cc(S)ccn1: N | 16.759